**Computed enthalpies of homolysis (gas phase, 298.15 K, ±0.5 kcal/mol)**

OCCc1cncc(S)n1:

bond: radicals formed; enthalpy of homolysis (kcal/mol)
C-O: [OH] (hydroxyl radical) + [CH2]Cc1cncc(S)n1; 96.2
C-C: [CH2]O + [CH2]c1cncc(S)n1; 76.9
C-C: [CH2]CO + Sc1cnc[c]n1; 102.4
C-S: OCCc1cnc[c]n1 + [SH] (sulfanyl radical); 84.7
O-H: [O]CCc1cncc(S)n1 + [H] (hydrogen atom); 106.7
C-H: O[CH]Cc1cncc(S)n1 + [H] (hydrogen atom); 94.0
C-H: OC[CH]c1cncc(S)n1 + [H] (hydrogen atom); 89.0
C-H: OCCc1[c]ncc(S)n1 + [H] (hydrogen atom); 108.5
C-H: OCCc1cn[c]c(S)n1 + [H] (hydrogen atom); 107.7
S-H: OCCc1cncc([S])n1 + [H] (hydrogen atom); 85.0

OCCc1cnccn1:

C-O: [OH] (hydroxyl radical) + [CH2]Cc1cnccn1; 97.0
C-C: [CH2]O + [CH2]c1cnccn1; 77.7
C-C: [CH2]CO + [c]1cnccn1; 102.2
O-H: [O]CCc1cnccn1 + [H] (hydrogen atom); 107.0
C-H: O[CH]Cc1cnccn1 + [H] (hydrogen atom); 93.9
C-H: OC[CH]c1cnccn1 + [H] (hydrogen atom); 89.4
C-H: OCCc1[c]nccn1 + [H] (hydrogen atom); 107.1
C-H: OCCc1cn[c]cn1 + [H] (hydrogen atom); 108.2
C-H: OCCc1cnc[c]n1 + [H] (hydrogen atom); 107.9